Calculated isomers of C6H12O4S (gas phase, 298.15 K, ±0.2 kcal/mol):

isomer                       relative enthalpy (kcal/mol)
COC[C@@H](O)/C=C\S(C)(=O)=O  2.9
COC[C@@H](O)/C=C/S(C)(=O)=O  0.0